Isomers, computed (gas phase, 298.15 K)

**C6H14N2O (±0.8 kJ/mol)**

isomer          ΔH relative to the lowest isomer listed (kJ/mol)
COC/N=C\CN(C)C  12
COC/N=C/CN(C)C  0

**C9H14N2O3S (±1 kJ/mol)**

isomer                                          ΔH relative to the lowest isomer listed (kJ/mol)
C[C@@H]1CCC[C@@]2(C(N)=O)CS[C@]12[N+](=O)[O-]   78
C[C@@H]1CCC[C@]2(C(N)=O)CS[C@@]12[N+](=O)[O-]   69
C[C@@H]1CCC[C@@]2(C(N)=O)CS[C@@]12[N+](=O)[O-]  7
C[C@@H]1CCC[C@]2(C(N)=O)CS[C@]12[N+](=O)[O-]    0

**C2H6N2O3Si (±0.8 kJ/mol)**

isomer                       ΔH relative to the lowest isomer listed (kJ/mol)
O=[N+]([O-])/C(C[SiH3])=N\O  10
O=[N+]([O-])/C(C[SiH3])=N/O  0

**C12H12N4O6S (±4 kJ/mol)**

isomer                                        ΔH relative to the lowest isomer listed (kJ/mol)
O=C(Nc1ncno1)[C@@]1(S(=O)(=O)c2cccnc2CCO)CO1  250
Cc1cccnc1C(=O)OCOC(=O)c1cc(S(N)(=O)=O)n[nH]1  0

**C9H11NO2 (±0.9 kJ/mol)**

isomer                        ΔH relative to the lowest isomer listed (kJ/mol)
COc1ccc([C@@H]2N[C@H]2O)cc1   5
COc1ccc([C@@H]2N[C@@H]2O)cc1  0

**C10H14O4 (±1 kJ/mol)**

isomer                               ΔH relative to the lowest isomer listed (kJ/mol)
C=C[C@@H](CC(=O)O)OC/C=C\[C@@H]1CO1  7
C=C[C@@H](CC(=O)O)OC/C=C\[C@H]1CO1   3
C=C[C@@H](CC(=O)O)OC/C=C/[C@H]1CO1   0
C=C[C@@H](CC(=O)O)OC/C=C/[C@@H]1CO1  0

**C11H13N7O3 (±1.3 kJ/mol)**

isomer                                    ΔH relative to the lowest isomer listed (kJ/mol)
COc1nncc(/N=C(\C)n2ncnc2O[C@@H](C)C=O)n1  3
COc1nncc(/N=C(/C)n2ncnc2O[C@@H](C)C=O)n1  0

**C14H24N2O3 (±1.2 kJ/mol)**

isomer                                                ΔH relative to the lowest isomer listed (kJ/mol)
COC(=O)[C@@H]1CC[C@@]2(C)NCC[C@@H]2[C@H](NC(C)=O)C1   13
COC(=O)[C@@H]1CC[C@@]2(C)NCC[C@@H]2[C@@H](NC(C)=O)C1  8
COC(=O)[C@@H]1CC[C@@]2(C)NCC[C@H]2[C@@H](NC(C)=O)C1   6
COC(=O)[C@@H]1CC[C@@]2(C)NCC[C@H]2[C@H](NC(C)=O)C1    0